**Acidities of COC1NC(=O)C1CC(C)=O, computed (isolated molecules, 298.15 K, from a machine-learned potential, ±2 kJ/mol)**

ion formed	atom	deprotonation enthalpy (kJ/mol)
COC1[N-]C(=O)C1CC(C)=O	N	1454.1
COC1NC(=O)C1[CH-]C(C)=O	C	1479.6
[CH2-]C(=O)CC1C(=O)NC1OC	C	1494.1
COC1NC(=O)[C-]1CC(C)=O	C	1517.0